## Vibrations (computed, isolated molecules, harmonic)

### C[P@@](CC(F)(F)F)[C@@H]1CNC[C@@H]1N(C=O)C(=O)C/C=N\O, C11H17F3N3O3P

Vibrational wavenumbers, cm⁻¹: 7, 32, 40, 46, 56, 66, 73, 100, 112, 147, 149, 169, 193, 208, 216, 240, 246, 262, 277, 293, 322, 344, 358, 379, 386, 412, 448, 496, 515, 536, 538, 541, 616, 630, 650, 682, 686, 713, 753, 765, 785, 806, 818, 859, 872, 878, 904, 923, 931, 943, 956, 961, 975, 986, 1020, 1044, 1056, 1079, 1093, 1118, 1145, 1155, 1177, 1192, 1226, 1263, 1266, 1290, 1294, 1297, 1307, 1326, 1332, 1333, 1339, 1343, 1358, 1376, 1396, 1437, 1460, 1474, 1475, 1478, 1486, 1495, 1508, 1511, 1703, 1723, 1780, 3029, 3035, 3044, 3050, 3068, 3089, 3105, 3115, 3117, 3133, 3139, 3140, 3147, 3156, 3184, 3535, 3840
Zero-point energy: 8.033 eV
Entropy at 298.15 K (vibrations below 60 cm^-1 counted as 60): 641.7 J/(mol K)
Rotational constants (GHz): 0.334, 0.242, 0.188

### C[P@@](CC(F)(F)F)[C@H]1CNC[C@@H]1N(C=O)C(=O)C/C=N/O, C11H17F3N3O3P

Vibrational wavenumbers, cm⁻¹: 16, 28, 31, 38, 56, 79, 88, 107, 135, 136, 150, 160, 187, 202, 214, 227, 240, 252, 260, 289, 302, 314, 330, 370, 392, 408, 421, 458, 466, 525, 535, 541, 550, 559, 656, 663, 696, 709, 738, 753, 781, 805, 856, 863, 889, 907, 910, 927, 933, 956, 960, 980, 999, 1017, 1033, 1047, 1070, 1097, 1107, 1125, 1134, 1149, 1178, 1187, 1240, 1268, 1269, 1280, 1293, 1305, 1312, 1317, 1333, 1334, 1337, 1352, 1372, 1388, 1433, 1443, 1461, 1464, 1471, 1480, 1493, 1500, 1502, 1507, 1700, 1722, 1775, 3019, 3038, 3055, 3063, 3083, 3093, 3106, 3107, 3116, 3117, 3127, 3129, 3130, 3132, 3146, 3526, 3839
Zero-point energy: 8.020 eV
Entropy at 298.15 K (vibrations below 60 cm^-1 counted as 60): 644.1 J/(mol K)
Rotational constants (GHz): 0.385, 0.210, 0.164

### C[C@@H]1[C@@H](S(C)(=O)=O)COCN1/C(CO)=N/[C@H]1CCNO1, C11H21N3O5S

Vibrational wavenumbers, cm⁻¹: 42, 55, 63, 74, 94, 112, 123, 139, 166, 186, 190, 206, 222, 237, 250, 257, 280, 292, 300, 314, 347, 356, 370, 381, 422, 498, 511, 527, 528, 560, 628, 658, 682, 714, 723, 769, 796, 800, 822, 827, 862, 900, 912, 920, 943, 967, 973, 982, 992, 1001, 1022, 1032, 1048, 1063, 1071, 1074, 1102, 1132, 1135, 1152, 1165, 1166, 1180, 1218, 1240, 1245, 1268, 1275, 1284, 1299, 1303, 1317, 1333, 1341, 1355, 1360, 1362, 1371, 1381, 1386, 1410, 1417, 1431, 1442, 1459, 1476, 1487, 1492, 1494, 1509, 1516, 1518, 1518, 1525, 1528, 1652, 3027, 3039, 3040, 3050, 3054, 3058, 3074, 3076, 3090, 3108, 3114, 3117, 3125, 3134, 3136, 3148, 3153, 3158, 3169, 3423, 3687
Zero-point energy: 9.392 eV
Entropy at 298.15 K (vibrations below 60 cm^-1 counted as 60): 595.9 J/(mol K)
Rotational constants (GHz): 0.483, 0.257, 0.233

### C[C@@H]1[C@@H](S(C)(=O)=O)COCN1/C(CO)=N\[C@H]1CCNO1, C11H21N3O5S

Vibrational wavenumbers, cm⁻¹: 16, 45, 62, 80, 91, 105, 134, 143, 164, 175, 185, 197, 210, 217, 230, 246, 275, 288, 298, 314, 336, 344, 360, 397, 431, 488, 502, 510, 530, 562, 566, 586, 620, 670, 740, 754, 784, 801, 812, 840, 870, 904, 923, 934, 955, 968, 978, 982, 990, 1013, 1026, 1029, 1039, 1067, 1081, 1090, 1106, 1134, 1148, 1150, 1157, 1171, 1176, 1240, 1244, 1250, 1265, 1267, 1284, 1308, 1316, 1322, 1334, 1343, 1348, 1351, 1359, 1364, 1366, 1379, 1411, 1416, 1431, 1447, 1453, 1458, 1478, 1479, 1492, 1494, 1506, 1508, 1513, 1515, 1553, 1639, 3002, 3028, 3037, 3040, 3057, 3074, 3079, 3085, 3101, 3109, 3116, 3124, 3125, 3139, 3151, 3155, 3158, 3162, 3179, 3415, 3746
Zero-point energy: 9.375 eV
Entropy at 298.15 K (vibrations below 60 cm^-1 counted as 60): 601.6 J/(mol K)
Rotational constants (GHz): 0.687, 0.188, 0.172